## Reaction enthalpies from bond strengths, computed (isolated molecules, 298.15 K, bond dissociation enthalpies in kJ/mol, from a machine-learned potential, ±2 kJ/mol)

C#CCCOC(=S)CC(C)C + ClCl (chlorine) -> CC(C)Cl + C#CCCOC(=S)CCl
Broken: C-C in C#CCCOC(=S)CC(C)C 326.1, Cl-Cl in ClCl (chlorine) 242.0
Formed: C-Cl in CC(C)Cl 356.8, C-Cl in C#CCCOC(=S)CCl 293.9
ΔH = 568.1 - 650.7 = -82.6 kJ/mol